# Computed reaction enthalpies from bond strengths (gas phase, 298.15 K, bond dissociation enthalpies in kcal/mol, from a machine-learned potential, ±0.8 kcal/mol)

CC(c1cc[nH]n1)C(Cn1cnc([N+](=O)[O-])n1)B(O)O + chlorine, ClCl -> hydrogen chloride, Cl + CC(c1cc[nH]n1)C(B(O)O)C(Cl)n1cnc([N+](=O)[O-])n1
Broken: H-C in CC(c1cc[nH]n1)C(Cn1cnc([N+](=O)[O-])n1)B(O)O 93.4, Cl-Cl in chlorine, ClCl 57.8
Formed: H-Cl in hydrogen chloride, Cl 103.0, C-Cl in CC(c1cc[nH]n1)C(B(O)O)C(Cl)n1cnc([N+](=O)[O-])n1 71.6
ΔH = 151.2 - 174.6 = -23.4 kcal/mol

CC(c1ccc2cc3nnccc3cc2c1)C1CCNCC1 + methane, C -> CC(C)C1CCNCC1 + c1ccc2cc3nnccc3cc2c1
Broken: C-C in CC(c1ccc2cc3nnccc3cc2c1)C1CCNCC1 102.5, C-H in methane, C 104.7
Formed: C-C in CC(C)C1CCNCC1 87.2, C-H in c1ccc2cc3nnccc3cc2c1 112.8
ΔH = 207.2 - 200.0 = 7.2 kcal/mol